Isomers, computed (gas phase, 298.15 K)

C13H16F3N3O4S (±0.04 eV)

isomer,relative enthalpy (eV)
CS(=O)(=O)[C@@H]1CN[C@](Cc2ccncn2)(OC(F)(F)F)[C@H](C=O)C1,0.606
NC(=O)c1cnc(COC(F)(F)F)c(S(=O)(=O)C2CCCCC2)n1,0.000

C9H12N2 (±0.009 eV)

isomer,relative enthalpy (eV)
N#CC[C@H]1CC[C@H](C#N)CC1,0.010
N#CC[C@H]1CC[C@@H](C#N)CC1,0.000

C5H10ClNO (±0.008 eV)

isomer,relative enthalpy (eV)
C/N=C(/Cl)CCOC,0.185
C/N=C(\Cl)CCOC,0.000

C11H10FNO2 (±0.011 eV)

isomer,relative enthalpy (eV)
NC(=O)CC(=O)/C=C\c1ccc(F)cc1,0.172
NC(=O)CC(=O)/C=C/c1ccc(F)cc1,0.000

C5H10O4S (±0.009 eV)

isomer,relative enthalpy (eV)
CC(=O)OC[C@@H](O)[C@H](O)S,0.013
CC(=O)OC[C@@H](O)[C@@H](O)S,0.000

C11H9FN2O (±0.011 eV)

isomer,relative enthalpy (eV)
N#Cc1ccc(/C=N\C(=O)CCF)cc1,0.121
N#Cc1ccc(/C=N/C(=O)CCF)cc1,0.000